# Computed enthalpies of isomers (isolated molecules, 298.15 K)

## C4H8O2S (±0.007 eV)

isomer: relative enthalpy (eV)
- C[S@](=O)/C=C\CO: 0.047
- C[S@](=O)/C=C/CO: 0.000

## C11H12F4N2O4S (±0.014 eV)

- O=C(O)[C@H](C(F)F)[C@H](O[C@@H]1Cc2nscc2[C@@H]1NO)C(F)F: 0.027
- O=C(O)[C@H](C(F)F)[C@H](O[C@@H]1Cc2nscc2[C@H]1NO)C(F)F: 0.017
- O=C(O)[C@H](C(F)F)[C@H](O[C@H]1Cc2nscc2[C@H]1NO)C(F)F: 0.014
- O=C(O)[C@H](C(F)F)[C@H](O[C@H]1Cc2nscc2[C@@H]1NO)C(F)F: 0.000

## C4H8BClO4 (±0.02 eV)

- O=C(CCl)C[C@H](O)B(O)O: 0.462
- O=C(CCCl)OCB(O)O: 0.000

## C15H23NO2S2 (±0.013 eV)

- O=C(N[C@H]1C[C@H]2CCC[C@H]21)[C@@H]1SCCC[C@@H]2OCS[C@H]12: 0.091
- O=C(N[C@H]1C[C@H]2CCC[C@H]21)[C@H]1SCCC[C@@H]2OCS[C@@H]21: 0.042
- O=C(N[C@H]1C[C@H]2CCC[C@H]21)[C@@H]1SCCC[C@H]2OCS[C@H]21: 0.041
- O=C(N[C@H]1C[C@H]2CCC[C@H]21)[C@H]1SCCC[C@H]2OCS[C@@H]21: 0.000